Molecules in contact, computed (gas phase, best geometry found, against the relaxed molecules far apart, ±0.004 eV)

pair	interaction energy (eV)	closest contact
COCN1CC1 with acetylene, C#C	-0.188	N···H 2.18 Å
N#C/C=N/N with acetone, CC(C)=O	-0.339	H···O 2.06 Å
hydrosulfide, [SH-] with 2-hydroxypyridine, Oc1ccccn1	-0.720	S···H 1.97 Å